# Computed bond dissociation enthalpy by substituent (gas phase, 298.15 K, from a machine-learned potential, ±0.5 kcal/mol)

| substituent | molecule | product | bond dissociation enthalpy (kcal/mol) |
| --- | --- | --- | --- |
| tert-butyl | CC(CO)CC(C)(C)C | [CH2]C(CO)CC(C)(C)C + [H] | 100.6 |
| methyl | CCC(C)CO | [CH2]C(CC)CO + [H] | 101.0 |
| isopropyl | CC(C)CC(C)CO | [CH2]C(CO)CC(C)C + [H] | 101.1 |
| mercapto | CC(CO)CS | [CH2]C(CO)CS + [H] | 101.6 |
| carbamoyl | CC(CO)CC(N)=O | [CH2]C(CO)CC(N)=O + [H] | 101.7 |
| dimethylamino | CC(CO)CN(C)C | [CH2]C(CO)CN(C)C + [H] | 101.8 |
| trifluoromethyl | CC(CO)CC(F)(F)F | [CH2]C(CO)CC(F)(F)F + [H] | 102.0 |
| nitro | CC(CO)C[N+](=O)[O-] | [CH2]C(CO)C[N+](=O)[O-] + [H] | 103.3 |